Calculated positions (Å), relaxed molecules. Atoms in the order of the SMILES, hydrogens last

31
C13H16O2
C 0.514 1.662 1.551
O 1.328 1.354 2.665
C 2.398 0.502 2.317
C 1.933 -0.885 1.959
C 2.174 -1.452 0.804
C 2.429 -2.008 -0.352
C 1.543 -1.917 -1.575
C 0.357 -1.009 -1.412
C 0.380 0.296 -1.906
C -0.702 1.147 -1.743
C -1.840 0.705 -1.069
O -2.848 1.611 -0.949
C -4.007 1.188 -0.259
C -1.884 -0.594 -0.567
C -0.785 -1.434 -0.745
H 0.050 0.769 1.128
H 1.098 2.152 0.765
H -0.258 2.343 1.901
H 3.038 0.461 3.199
H 2.972 0.922 1.485
H 1.360 -1.416 2.711
H 3.338 -2.592 -0.456
H 1.207 -2.926 -1.830
H 2.150 -1.578 -2.416
H 1.259 0.652 -2.428
H -0.686 2.156 -2.128
H -4.684 2.035 -0.264
H -3.776 0.915 0.772
H -4.479 0.341 -0.760
H -2.752 -0.961 -0.044
H -0.827 -2.441 -0.350

SMILES: COCC=C=CCc1ccc(OC)cc1

---

16
C5H8O3
C -1.454 0.758 2.075
C -1.643 0.544 0.776
O -0.734 0.068 -0.130
C 0.619 -0.039 0.303
O 0.781 -1.071 1.233
C 1.488 -0.230 -0.896
C 1.119 -0.319 -2.180
O -0.121 -0.243 -2.700
H -0.538 0.517 2.588
H -2.275 1.167 2.641
H -2.584 0.744 0.287
H 0.866 0.876 0.846
H 0.796 -1.899 0.745
H 2.544 -0.309 -0.682
H 1.866 -0.468 -2.948
H -0.729 -0.096 -1.961

SMILES: C=CO[C@@H](O)/C=C\O